Conformers (calculated, gas phase, atoms numbered as in the SMILES, hydrogens last, ±0.4 kJ/mol)

CO[C@H]1CCC[C@@H](N(C)C)C1

conformer: shape | ΔE (kJ/mol)
1: C1-O2-C3-C4 165°; C6-C7-N8-C9 55°; O2 on C3 equatorial; N8 on C7 equatorial | 0.0
2: C1-O2-C3-C4 74°; C6-C7-N8-C9 -161°; O2 on C3 equatorial; N8 on C7 equatorial | 0.2
3: C1-O2-C3-C4 164°; C6-C7-N8-C9 -161°; O2 on C3 equatorial; N8 on C7 equatorial | 0.2
4: C1-O2-C3-C4 74°; C6-C7-N8-C9 -61°; O2 on C3 equatorial; N8 on C7 equatorial | 1.1
5: C1-O2-C3-C4 67°; C6-C7-N8-C9 49° | 21.7

CS[C@H]1CC[C@H](P(C)C)[C@H](SCCCO)O1

1: C1-S2-C3-C4 -63°; C5-C6-P7-C8 79°; C6-C10-S11-C12 177°; C10-S11-C12-C13 89°; S11-C12-C13-C14 -179°; S2 on C3 equatorial; P7 on C6 equatorial; S11 on C10 axial | 0.0
2: C1-S2-C3-C4 173°; C5-C6-P7-C8 179°; C6-C10-S11-C12 175°; C10-S11-C12-C13 -179°; S11-C12-C13-C14 -66°; S2 on C3 equatorial; P7 on C6 equatorial; S11 on C10 axial | 2.2
3: C1-S2-C3-C4 177°; C5-C6-P7-C8 -160°; C6-C10-S11-C12 -178°; C10-S11-C12-C13 173°; S11-C12-C13-C14 -64°; S2 on C3 equatorial; P7 on C6 equatorial; S11 on C10 axial | 2.7
4: C1-S2-C3-C4 75°; C5-C6-P7-C8 78°; C6-C10-S11-C12 -177°; C10-S11-C12-C13 -68°; S11-C12-C13-C14 -63°; S2 on C3 equatorial; P7 on C6 equatorial; S11 on C10 axial | 8.8
5: C1-S2-C3-C4 82°; C5-C6-P7-C8 -30°; C6-C10-S11-C12 170°; C10-S11-C12-C13 72°; S11-C12-C13-C14 -109°; S2 on C3 equatorial; P7 on C6 equatorial; S11 on C10 axial | 9.2

CS[C@H]1CC[C@H](P(C)C)[C@@H](SCCCO)O1

1: C1-S2-C3-C4 -61°; C5-C6-P7-C8 46°; C6-C10-S11-C12 -177°; C10-S11-C12-C13 -122°; S11-C12-C13-C14 66°; S2 on C3 equatorial; P7 on C6 equatorial; S11 on C10 equatorial; hydrogen bond O15-H···O16 2.17 Å | 0.0
2: C1-S2-C3-C4 -62°; C5-C6-P7-C8 -61°; C6-C10-S11-C12 174°; C10-S11-C12-C13 93°; S11-C12-C13-C14 -60°; S2 on C3 equatorial; P7 on C6 equatorial; S11 on C10 equatorial | 15.5
3: C1-S2-C3-C4 175°; C5-C6-P7-C8 -71°; C6-C10-S11-C12 64°; C10-S11-C12-C13 -86°; S11-C12-C13-C14 -58°; S2 on C3 equatorial; P7 on C6 equatorial; S11 on C10 equatorial | 16.9
4: C1-S2-C3-C4 75°; C5-C6-P7-C8 -54°; C6-C10-S11-C12 176°; C10-S11-C12-C13 61°; S11-C12-C13-C14 58°; S2 on C3 equatorial; P7 on C6 equatorial; S11 on C10 equatorial | 16.9
5: C1-S2-C3-C4 171°; C5-C6-P7-C8 162°; C6-C10-S11-C12 173°; C10-S11-C12-C13 -93°; S11-C12-C13-C14 -60°; S2 on C3 equatorial; P7 on C6 equatorial; S11 on C10 equatorial | 19.1

CS[C@H]1CC[C@@H](P(C)C)[C@H](SCCCO)O1

1: C1-S2-C3-C4 179°; C5-C6-P7-C8 -35°; C6-C10-S11-C12 -47°; C10-S11-C12-C13 -62°; S11-C12-C13-C14 -57°; S2 on C3 axial; P7 on C6 equatorial; S11 on C10 equatorial | 0.0
2: C1-S2-C3-C4 179°; C5-C6-P7-C8 78°; C6-C10-S11-C12 -177°; C10-S11-C12-C13 -62°; S11-C12-C13-C14 -59° | 2.0
3: C1-S2-C3-C4 175°; C5-C6-P7-C8 -145°; C6-C10-S11-C12 173°; C10-S11-C12-C13 177°; S11-C12-C13-C14 66°; S2 on C3 axial; P7 on C6 equatorial; S11 on C10 equatorial | 2.0
4: C1-S2-C3-C4 174°; C5-C6-P7-C8 94°; C6-C10-S11-C12 176°; C10-S11-C12-C13 90°; S11-C12-C13-C14 178°; S2 on C3 axial; P7 on C6 equatorial; S11 on C10 equatorial | 2.9
5: C1-S2-C3-C4 175°; C5-C6-P7-C8 41°; C6-C10-S11-C12 -177°; C10-S11-C12-C13 -67°; S11-C12-C13-C14 -178°; S2 on C3 equatorial; P7 on C6 axial; S11 on C10 axial | 7.2

N/C=C/[C@H]1C[C@H]1CO

1: H9-N1-C2-C3 18°; C2-C3-C4-C5 155°; C5-C6-C7-O8 144°; C6-C7-O8-H19 -54° | 0.0
2: H9-N1-C2-C3 -18°; C2-C3-C4-C5 153°; C5-C6-C7-O8 143°; C6-C7-O8-H19 -53° | 0.2
3: H9-N1-C2-C3 -152°; C2-C3-C4-C5 31°; C5-C6-C7-O8 21°; C6-C7-O8-H19 59° | 5.3
4: H9-N1-C2-C3 -148°; C2-C3-C4-C5 28°; C5-C6-C7-O8 -82°; C6-C7-O8-H19 52° | 5.5
5: H9-N1-C2-C3 18°; C2-C3-C4-C5 32°; C5-C6-C7-O8 -81°; C6-C7-O8-H19 49° | 5.7

N/C=C/[C@H]1C[C@@H]1CO

1: H9-N1-C2-C3 19°; C2-C3-C4-C5 -99°; C5-C6-C7-O8 -153°; C6-C7-O8-H19 53° | 0.0
2: H9-N1-C2-C3 148°; C2-C3-C4-C5 31°; C5-C6-C7-O8 83°; C6-C7-O8-H19 -50° | 0.9
3: H9-N1-C2-C3 19°; C2-C3-C4-C5 -98°; C5-C6-C7-O8 82°; C6-C7-O8-H19 -49° | 1.3
4: H9-N1-C2-C3 19°; C2-C3-C4-C5 -105°; C5-C6-C7-O8 -154°; C6-C7-O8-H19 -174° | 4.5